## Calculated conformers of CS(=O)(=O)C(=O)/C=C/[C@H](O)C(N)=O (isolated molecules, atoms numbered as in the SMILES, hydrogens last, machine-learned potential, ±0.1 kcal/mol)

conformer: shape | energy above the lowest (kcal/mol)
- 1: C1-S2-C5-O6 7°; S2-C5-C7-C8 -11°; C7-C8-C9-O10 15°; C8-C9-O10-H20 -146°; C8-C9-C11-N12 -30°; hydrogen bond O10-H···O13 2.04 Å | 0.00
- 2: C1-S2-C5-O6 -3°; S2-C5-C7-C8 26°; C7-C8-C9-O10 -128°; C8-C9-O10-H20 -141°; C8-C9-C11-N12 -35°; hydrogen bond O10-H···O13 2.01 Å | 1.07
- 3: C1-S2-C5-O6 -3°; S2-C5-C7-C8 165°; C7-C8-C9-O10 -138°; C8-C9-O10-H20 -129°; C8-C9-C11-N12 -53°; hydrogen bond O10-H···O13 1.95 Å | 1.36
- 4: C1-S2-C5-O6 -1°; S2-C5-C7-C8 179°; C7-C8-C9-O10 1°; C8-C9-O10-H20 73°; C8-C9-C11-N12 121° | 2.18